# Vibrations, computed (gas phase, harmonic)

## C#CC/C=C\OCC1CCC1, C10H14O

Frequencies (harmonic, cm-1): 14, 24, 58, 77, 129, 144, 166, 250, 308, 314, 322, 403, 525, 560, 641, 648, 653, 669, 743, 771, 778, 904, 908, 929, 932, 940, 942, 977, 980, 1002, 1059, 1125, 1131, 1158, 1171, 1208, 1239, 1251, 1257, 1262, 1272, 1277, 1282, 1319, 1326, 1392, 1402, 1447, 1478, 1484, 1492, 1512, 1521, 1725, 2175, 2998, 3038, 3043, 3059, 3066, 3069, 3073, 3097, 3118, 3128, 3139, 3158, 3209, 3465
Zero-point energy: 5.848 eV
Entropy at 298.15 K (vibrations below 60 cm^-1 counted as 60): 457.3 J/(mol K)
Rotational constants (GHz): 2.097, 0.467, 0.419

## CC(C)[C@@]1(N(C)Cc2cnc3cnnnc3c2)SCC[C@@H]1N, C15H22N6S

Frequencies (harmonic, cm-1): 16, 38, 42, 71, 105, 119, 136, 156, 170, 180, 182, 201, 224, 227, 236, 256, 278, 297, 306, 330, 338, 376, 395, 398, 420, 431, 448, 456, 480, 498, 515, 523, 548, 573, 592, 644, 669, 695, 715, 769, 802, 827, 837, 861, 876, 888, 903, 915, 930, 942, 950, 965, 967, 978, 981, 992, 1007, 1013, 1035, 1058, 1068, 1122, 1133, 1144, 1154, 1159, 1165, 1172, 1198, 1212, 1220, 1246, 1268, 1279, 1291, 1299, 1308, 1323, 1328, 1350, 1363, 1382, 1390, 1397, 1399, 1410, 1414, 1420, 1440, 1462, 1472, 1483, 1489, 1498, 1501, 1505, 1510, 1516, 1520, 1527, 1594, 1616, 1642, 1658, 2974, 2999, 3022, 3029, 3040, 3045, 3053, 3066, 3098, 3104, 3106, 3109, 3125, 3126, 3128, 3144, 3158, 3184, 3193, 3194, 3499, 3586
Zero-point energy: 10.031 eV
Entropy at 298.15 K (vibrations below 60 cm^-1 counted as 60): 612.5 J/(mol K)
Rotational constants (GHz): 0.646, 0.126, 0.122